**Reaction thermochemistry (calculated, isolated molecules, 298.15 K, machine-learned potential, ±1.9 kJ/mol)**

| reaction | type | ΔH (kJ/mol) | Gibbs energy of reaction (kJ/mol) |
| --- | --- | --- | --- |
| CCSSC + C (methane) ⇌ CC (ethane) + CSSC (dimethyl disulfide) | exchange of groups with methane | 16.5 | 14.3 |
| CCSSC + [H][H] (hydrogen) ⇌ CCS + CS (methanethiol) | cleavage of the disulfide with hydrogen | -17.9 | -31.8 |
| CCSSC + ClCl (chlorine) ⇌ CSSCCCl + Cl (hydrogen chloride) | chlorination of a saturated carbon | -119.2 | -117.5 |
| CCSSC + ClCl (chlorine) ⇌ CSSC(C)Cl + Cl (hydrogen chloride) | chlorination of a saturated carbon | -123.7 | -120.8 |